# Bond lengths and angles of O=C(OCc1nnno1)c1ccc2c(c1)CCCC2 (calculated, isolated molecules, atoms numbered as in the SMILES, hydrogens last)

{"bond": "O1=C2", "length_angstrom": 1.205}
{"bond": "C2-O3", "length_angstrom": 1.360}
{"bond": "O3-C4", "length_angstrom": 1.417}
{"bond": "C4-C5", "length_angstrom": 1.492}
{"bond": "C5:N6", "length_angstrom": 1.295}
{"bond": "N6:N7", "length_angstrom": 1.379}
{"bond": "N7:N8", "length_angstrom": 1.245}
{"bond": "N8:O9", "length_angstrom": 1.433}
{"bond": "C2-C10", "length_angstrom": 1.477}
{"bond": "C10:C11", "length_angstrom": 1.396}
{"bond": "C11:C12", "length_angstrom": 1.382}
{"bond": "C12:C13", "length_angstrom": 1.399}
{"bond": "C13:C14", "length_angstrom": 1.399}
{"bond": "C14:C15", "length_angstrom": 1.395}
{"bond": "C14-C16", "length_angstrom": 1.510}
{"bond": "C16-C17", "length_angstrom": 1.522}
{"bond": "C17-C18", "length_angstrom": 1.522}
{"bond": "C18-C19", "length_angstrom": 1.523}
{"bond": "O9:C5", "length_angstrom": 1.319}
{"bond": "C15:C10", "length_angstrom": 1.390}
{"bond": "C19-C13", "length_angstrom": 1.509}
{"bond": "C4-H20", "length_angstrom": 1.087}
{"bond": "C4-H21", "length_angstrom": 1.087}
{"bond": "C11-H22", "length_angstrom": 1.080}
{"bond": "C12-H23", "length_angstrom": 1.083}
{"bond": "C15-H24", "length_angstrom": 1.081}
{"bond": "C16-H25", "length_angstrom": 1.094}
{"bond": "C16-H26", "length_angstrom": 1.091}
{"bond": "C17-H27", "length_angstrom": 1.093}
{"bond": "C17-H28", "length_angstrom": 1.090}
{"bond": "C18-H29", "length_angstrom": 1.093}
{"bond": "C18-H30", "length_angstrom": 1.090}
{"bond": "C19-H31", "length_angstrom": 1.094}
{"bond": "C19-H32", "length_angstrom": 1.091}

{"angle": "O1-C2-O3", "value_degrees": 121.7}
{"angle": "O1-C2-C10", "value_degrees": 125.6}
{"angle": "O3-C2-C10", "value_degrees": 112.7}
{"angle": "C2-O3-C4", "value_degrees": 113.8}
{"angle": "O3-C4-C5", "value_degrees": 112.5}
{"angle": "C4-C5-N6", "value_degrees": 125.9}
{"angle": "C4-C5-O9", "value_degrees": 120.2}
{"angle": "N6-C5-O9", "value_degrees": 113.8}
{"angle": "C5-N6-N7", "value_degrees": 103.6}
{"angle": "N6-N7-N8", "value_degrees": 112.4}
{"angle": "N7-N8-O9", "value_degrees": 106.9}
{"angle": "N8-O9-C5", "value_degrees": 103.4}
{"angle": "C2-C10-C11", "value_degrees": 117.9}
{"angle": "C2-C10-C15", "value_degrees": 122.2}